## Computed proton affinities (gas phase, 298.15 K, machine-learned potential, ±2 kJ/mol)

### NC(=O)C(O)C(=O)OCCc1ccccc1

{"ion_formed": "NC(=[OH+])C(O)C(=O)OCCc1ccccc1", "atom": "O", "proton_affinity_kj_per_mol": 909.7}

### NC(=O)C(O)C(=O)OCCl

{"ion_formed": "NC(=[OH+])C(O)C(=O)OCCl", "atom": "O", "proton_affinity_kj_per_mol": 871.6}

### NC(=O)C(O)C(=O)OCS

{"ion_formed": "NC(=[OH+])C(O)C(=O)OCS", "atom": "O", "proton_affinity_kj_per_mol": 882.8}

### NC(=O)C(O)C(=O)OCc1ccccc1

{"ion_formed": "NC(=[OH+])C(O)C(=O)OCc1ccccc1", "atom": "O", "proton_affinity_kj_per_mol": 899.3}

### NC(=O)COC(=O)C(O)C=O

{"ion_formed": "NC(=[OH+])COC(=O)C(O)C=O", "atom": "O", "proton_affinity_kj_per_mol": 880.8}
{"ion_formed": "NC(=O)COC(=[OH+])C(O)C=O", "atom": "O", "proton_affinity_kj_per_mol": 837.2}
{"ion_formed": "NC(=O)COC(=O)C(O)C=[OH+]", "atom": "O", "proton_affinity_kj_per_mol": 833.6}

### NC(=O)COC(=O)C(O)F

{"ion_formed": "NC(=[OH+])COC(=O)C(O)F", "atom": "O", "proton_affinity_kj_per_mol": 845.6}

### NC(=O)COC(=O)C(O)[N+](=O)[O-]

{"ion_formed": "NC(=[OH+])COC(=O)C(O)[N+](=O)[O-]", "atom": "O", "proton_affinity_kj_per_mol": 843.0}

### NC(=O)COC(=O)C(O)c1ccccc1

{"ion_formed": "NC(=[OH+])COC(=O)C(O)c1ccccc1", "atom": "O", "proton_affinity_kj_per_mol": 876.7}